Reaction thermochemistry (calculated, gas phase, 298.15 K, machine-learned potential, ±0.6 kcal/mol):

reaction: heat of reaction (kcal/mol); Gibbs energy of reaction (kcal/mol)
C1NC2COCC2N1 + chlorine, ClCl = ClC1OCC2NCNC21 + hydrogen chloride, Cl: -35.2; -34.9
C1NC2COCC2N1 + chlorine, ClCl = ClC12COCC1NCN2 + hydrogen chloride, Cl: -33.4; -33.0